Enthalpies of isomers of C14H17NO2Si (calculated, gas phase, 298.15 K, ±0.8 kcal/mol)

| isomer | enthalpy above the lowest of these (kcal/mol) |
| --- | --- |
| C[Si](C)(C)/C(O)=C/C(=O)Cc1ccc(C#N)cc1 | 48.6 |
| C[Si](C)(C)Nc1ccc2ccccc2c1C(=O)O | 0.0 |
| C[Si](C)(C)C(=O)CCC(=O)c1ccc(C#N)cc1 | 52.7 |
| C[Si](C)(CCc1ccccc1)c1nc(C=O)co1 | 55.3 |
| C[Si](C)(C)[C@@H](O)/C=C/C(=O)c1ccc(C#N)cc1 | 63.0 |